Conformers of CN[C@H]1C[C@H](C(F)F)C[C@H](F)[C@H](F)[C@@H]1OC(F)(F)F, calculated (gas phase, atoms numbered as in the SMILES, hydrogens last, machine-learned potential, ±0.4 kJ/mol)

| conformer | shape | ΔE (kJ/mol) |
| --- | --- | --- |
| 1 | C1-N2-C3-C4 -62°; C4-C5-C6-F7 62°; C12-C14-O15-C16 100°; C14-O15-C16-F17 -56° | 0.00 |
| 2 | C1-N2-C3-C4 154°; C4-C5-C6-F7 62°; C12-C14-O15-C16 127°; C14-O15-C16-F17 -60° | 3.42 |
| 3 | C1-N2-C3-C4 153°; C4-C5-C6-F7 61°; C12-C14-O15-C16 92°; C14-O15-C16-F17 61° | 4.01 |
| 4 | C1-N2-C3-C4 161°; C4-C5-C6-F7 61°; C12-C14-O15-C16 85°; C14-O15-C16-F17 52° | 4.13 |
| 5 | C1-N2-C3-C4 -59°; C4-C5-C6-F7 50°; C12-C14-O15-C16 100°; C14-O15-C16-F17 64° | 8.48 |